## Isomers, calculated (gas phase, 298.15 K)

### C7H7NO4S (±0.6 kcal/mol)

isomer: relative enthalpy (kcal/mol)
- CS(=O)(=O)c1cccnc1C(=O)O: 0.0
- C=Cc1cccnc1OS(=O)(=O)O: 7.2
- O=[N+]([O-])CC(=S)OCc1ccco1: 89.9
- CS(=O)(=O)c1ncccc1C(=O)O: 1.6

### C7H6BrFN6OS2 (±0.3 kcal/mol)

- O/N=C\[C@@](F)(Br)n1c(S)cnc1Cc1nnsn1: 1.2
- O/N=C/[C@@](F)(Br)n1c(S)cnc1Cc1nnsn1: 0.0

### C7H12O2S (±0.2 kcal/mol)

- CS(=O)(=O)[C@@H]1C[C@H]1C1CC1: 0.0
- CS(=O)(=O)[C@@H]1C[C@@H]1C1CC1: 1.1